## Conformers, calculated (gas phase, atoms numbered as in the SMILES, hydrogens last, machine-learned potential, ±0.4 kJ/mol)

### O=C1C[C@H](O)CN1[N+](=O)[O-]

conformer	shape	ΔE (kJ/mol)
1	C3-C4-O5-H14 -177°; C6-N7-N8-O9 -178°	0.0
2	C3-C4-O5-H14 168°; C6-N7-N8-O9 177°	2.3
3	C3-C4-O5-H14 -55°; C6-N7-N8-O9 -3°	5.2

### CCC[C@H](O)[Si](C)(C)C

conformer	shape	ΔE (kJ/mol)
1	C1-C2-C3-C4 -180°; C2-C3-C4-O5 -64°; C3-C4-O5-H18 60°; C3-C4-Si6-C7 180°	0.0
2	C1-C2-C3-C4 -62°; C2-C3-C4-O5 -60°; C3-C4-O5-H18 59°; C3-C4-Si6-C7 60°	1.7
3	C1-C2-C3-C4 -173°; C2-C3-C4-O5 64°; C3-C4-O5-H18 62°; C3-C4-Si6-C7 -161°	3.0
4	C1-C2-C3-C4 177°; C2-C3-C4-O5 -60°; C3-C4-O5-H18 -66°; C3-C4-Si6-C7 -54°	3.4
5	C1-C2-C3-C4 -62°; C2-C3-C4-O5 -53°; C3-C4-O5-H18 -63°; C3-C4-Si6-C7 -51°	4.2

### CC(=O)N[C@H]1CO[C@](F)([Si](C)(C)CC(=O)Nc2cn[nH]n2)C1

conformer	shape	ΔE (kJ/mol)
1	C1-C2-N4-C5 -177°; C2-N4-C5-C6 82°; O7-C8-Si10-C11 71°; C8-Si10-C13-C14 -50°; Si10-C13-C14-O15 -79°	0.0
2	C1-C2-N4-C5 -175°; C2-N4-C5-C6 83°; O7-C8-Si10-C11 -74°; C8-Si10-C13-C14 -95°; Si10-C13-C14-O15 -102°; hydrogen bond N16-H···O7 2.01 Å	2.2
3	C1-C2-N4-C5 -178°; C2-N4-C5-C6 82°; O7-C8-Si10-C11 -72°; C8-Si10-C13-C14 79°; Si10-C13-C14-O15 -70°	10.1
4	C1-C2-N4-C5 -176°; C2-N4-C5-C6 83°; O7-C8-Si10-C11 -68°; C8-Si10-C13-C14 -168°; Si10-C13-C14-O15 -72°	13.4
5	C1-C2-N4-C5 -175°; C2-N4-C5-C6 85°; O7-C8-Si10-C11 -70°; C8-Si10-C13-C14 165°; Si10-C13-C14-O15 63°	15.7

### CC(=O)N[C@H]1CO[C@@](F)([Si](C)(C)CC(=O)Nc2cn[nH]n2)C1

conformer	shape	ΔE (kJ/mol)
1	C1-C2-N4-C5 177°; C2-N4-C5-C6 -61°; O7-C8-Si10-C11 -64°; C8-Si10-C13-C14 -75°; Si10-C13-C14-O15 -75°; hydrogen bond N16-H···O3 1.89 Å	0.0
2	C1-C2-N4-C5 180°; C2-N4-C5-C6 -177°; O7-C8-Si10-C11 -170°; C8-Si10-C13-C14 -73°; Si10-C13-C14-O15 -138°; hydrogen bond N4-H···N21 2.25 Å; hydrogen bond N16-H···O7 1.90 Å	6.4
3	C1-C2-N4-C5 174°; C2-N4-C5-C6 146°; O7-C8-Si10-C11 -41°; C8-Si10-C13-C14 -49°; Si10-C13-C14-O15 -78°; hydrogen bond N20-H···O3 2.25 Å	12.2
4	C1-C2-N4-C5 -178°; C2-N4-C5-C6 -61°; O7-C8-Si10-C11 70°; C8-Si10-C13-C14 96°; Si10-C13-C14-O15 106°; hydrogen bond N16-H···O7 1.97 Å	13.9

### C#Cc1c(S[C@](/C=N/O)(CCO)[C@H]2CN2)ccc(C)c1OC

conformer	shape	ΔE (kJ/mol)
1	C3-C4-S5-C6 -92°; C4-S5-C6-C7 64°; S5-C6-C7-N8 -112°; C7-N8-O9-H25 178°; S5-C6-C10-C11 -164°; hydrogen bond O12-H···N8 2.05 Å	0.0
2	C3-C4-S5-C6 -92°; C4-S5-C6-C7 -66°; S5-C6-C7-N8 -126°; C7-N8-O9-H25 -179°; S5-C6-C10-C11 54°	7.9
3	C3-C4-S5-C6 88°; C4-S5-C6-C7 -73°; S5-C6-C7-N8 -106°; C7-N8-O9-H25 179°; S5-C6-C10-C11 -174°	10.7
4	C3-C4-S5-C6 -90°; C4-S5-C6-C7 -69°; S5-C6-C7-N8 -123°; C7-N8-O9-H25 -179°; S5-C6-C10-C11 61°; hydrogen bond O12-H···N8 1.98 Å	10.7
5	C3-C4-S5-C6 -89°; C4-S5-C6-C7 -68°; S5-C6-C7-N8 -136°; C7-N8-O9-H25 -179°; S5-C6-C10-C11 53°	13.6

### C#Cc1c(S[C@](/C=N\O)(CCO)[C@@H]2CN2)ccc(C)c1OC

conformer	shape	ΔE (kJ/mol)
1	C3-C4-S5-C6 -97°; C4-S5-C6-C7 -82°; S5-C6-C7-N8 -172°; C7-N8-O9-H25 -29°; S5-C6-C10-C11 -79°; hydrogen bond O9-H···N15 1.73 Å	0.0
2	C3-C4-S5-C6 -97°; C4-S5-C6-C7 -69°; S5-C6-C7-N8 171°; C7-N8-O9-H25 -27°; S5-C6-C10-C11 -176°; hydrogen bond O9-H···N15 1.65 Å; hydrogen bond O12-H···O9 1.92 Å	1.1
3	C3-C4-S5-C6 -90°; C4-S5-C6-C7 -165°; S5-C6-C7-N8 -176°; C7-N8-O9-H25 179°; S5-C6-C10-C11 79°	8.6
4	C3-C4-S5-C6 -86°; C4-S5-C6-C7 26°; S5-C6-C7-N8 -87°; C7-N8-O9-H25 178°; S5-C6-C10-C11 176°	9.9
5	C3-C4-S5-C6 -111°; C4-S5-C6-C7 -32°; S5-C6-C7-N8 -78°; C7-N8-O9-H25 -179°; S5-C6-C10-C11 175°	12.3